Bond dissociation enthalpies, calculated (gas phase, 298.15 K, some bonds left out, ±2 kJ/mol)

**CS(=O)(=O)C1CC(CN)CCC1F**

bond: radicals formed, bond dissociation enthalpy (kJ/mol)
C-S: [CH3] + NCC1CCC(F)C([S](=O)=O)C1, 302.2
C-S: C[S](=O)=O + NCC1C[CH]C(F)CC1, 304.3
C-C: CS(=O)(=O)C1C[CH]CCC1F + [CH2]N, 344.1
C-N: [CH2]C1CCC(F)C(S(C)(=O)=O)C1 + [NH2], 360.8
C-F: CS(=O)(=O)C1[CH]CCC(CN)C1 + [F], 478.3
C-H: [CH2]S(=O)(=O)C1CC(CN)CCC1F + [H], 444.7
C-H: CS(=O)(=O)[C]1CC(CN)CCC1F + [H], 412.9
C-H: CS(=O)(=O)C1[CH]C(CN)CCC1F + [H], 419.4
C-H: CS(=O)(=O)C1C[C](CN)CCC1F + [H], 411.3
C-H: CS(=O)(=O)C1CC([CH]N)CCC1F + [H], 385.1
N-H: CS(=O)(=O)C1CC(C[NH])CCC1F + [H], 417.7
C-H: CS(=O)(=O)C1CC(CN)[CH]CC1F + [H], 417.6
C-H: CS(=O)(=O)C1CC(CN)C[CH]C1F + [H], 420.4

**CC(C)C(S)NC(=O)c1ccccc1**

C-C: [CH3] + C[CH]C(S)NC(=O)c1ccccc1, 365.8
C-C: C[CH]C + O=C(N[CH]S)c1ccccc1, 335.2
C-S: CC(C)[CH]NC(=O)c1ccccc1 + [SH], 287.2
C-N: CC(C)[CH]S + [NH]C(=O)c1ccccc1, 374.5
C-N: CC(C)C([NH])S + O=[C]c1ccccc1, 395.0
C-C: CC(C)C(S)N[C]=O + [c]1ccccc1, 424.5
C-H: [CH2]C(C)C(S)NC(=O)c1ccccc1 + [H], 421.6
C-H: C[C](C)C(S)NC(=O)c1ccccc1 + [H], 403.8
C-H: CC(C)[C](S)NC(=O)c1ccccc1 + [H], 389.2
S-H: CC(C)C([S])NC(=O)c1ccccc1 + [H], 365.5
N-H: CC(C)C(S)[N]C(=O)c1ccccc1 + [H], 434.9
C-H: CC(C)C(S)NC(=O)c1[c]cccc1 + [H], 461.9
C-H: CC(C)C(S)NC(=O)c1c[c]ccc1 + [H], 472.3
C-H: CC(C)C(S)NC(=O)c1cc[c]cc1 + [H], 472.4

**CSc1cccc(CO)c1**

C-S: [CH3] + OCc1cccc([S])c1, 282.6
C-S: C[S] + OCc1c[c]ccc1, 361.8
C-C: CSc1c[c]ccc1 + [CH2]O, 414.9
C-O: [CH2]c1cccc(SC)c1 + [OH], 340.8
C-H: [CH2]Sc1cccc(CO)c1 + [H], 393.9
C-H: CSc1[c]ccc(CO)c1 + [H], 471.1
C-H: CSc1c[c]cc(CO)c1 + [H], 470.8
C-H: CSc1cc[c]c(CO)c1 + [H], 474.5
C-H: CSc1cccc([CH]O)c1 + [H], 347.8
O-H: CSc1cccc(C[O])c1 + [H], 439.0
C-H: CSc1[c]c(CO)ccc1 + [H], 472.3